## Bond lengths and angles (computed, gas phase, atoms numbered as in the SMILES, hydrogens last)

### Cc1cnc(S(C)(=O)=O)cc1N

bond: length (Å)
C1-C2: 1.497
C2:C3: 1.389
C3:N4: 1.335
N4:C5: 1.329
C5-S6: 1.783
S6-C7: 1.762
S6=O8: 1.436
S6=O9: 1.432
C5:C10: 1.380
C10:C11: 1.397
C11-N12: 1.376
C11:C2: 1.404

angle: value (degrees)
C1-C2-C3: 121.4
C1-C2-C11: 120.8
C3-C2-C11: 117.8
C2-C3-N4: 125.1
C3-N4-C5: 115.4
N4-C5-S6: 115.6
N4-C5-C10: 125.9
S6-C5-C10: 118.5
C5-S6-C7: 102.9
C5-S6-O8: 107.1
C5-S6-O9: 108.5
C7-S6-O8: 109.0
C7-S6-O9: 108.3
O8-S6-O9: 119.8

### COC(=O)/C(=C/SC)C1CC1

bond: length (Å)
C1-O2: 1.430
O2-C3: 1.344
C3=O4: 1.210
C3-C5: 1.485
C5=C6: 1.346
C6-S7: 1.731
S7-C8: 1.803
C5-C9: 1.484
C9-C10: 1.502
C10-C11: 1.500
C11-C9: 1.509

angle: value (degrees)
C1-O2-C3: 114.2
O2-C3-O4: 122.8
O2-C3-C5: 111.8
O4-C3-C5: 125.4
C3-C5-C6: 115.4
C3-C5-C9: 120.6
C6-C5-C9: 123.9
C5-C6-S7: 125.0
C6-S7-C8: 99.2
C5-C9-C10: 119.9
C5-C9-C11: 119.8
C10-C9-C11: 59.8
C9-C10-C11: 60.3
C10-C11-C9: 59.9

### C=CC/C=C\C(=C)S(C)(=O)=O

bond: length (Å)
C1=C2: 1.332
C2-C3: 1.506
C3-C4: 1.496
C4=C5: 1.340
C5-C6: 1.468
C6=C7: 1.335
C6-S8: 1.775
S8-C9: 1.767
S8=O10: 1.433
S8=O11: 1.435

angle: value (degrees)
C1-C2-C3: 125.4
C2-C3-C4: 114.3
C3-C4-C5: 126.7
C4-C5-C6: 125.3
C5-C6-C7: 127.4
C5-C6-S8: 115.3
C7-C6-S8: 117.2
C6-S8-C9: 103.0
C6-S8-O10: 109.0
C6-S8-O11: 107.4
C9-S8-O10: 108.0
C9-S8-O11: 107.7
O10-S8-O11: 120.3

### Oc1cncc(O)c1

bond: length (Å)
O1-C2: 1.360
C2:C3: 1.394
C3:N4: 1.331
N4:C5: 1.331
C5:C6: 1.394
C6-O7: 1.360
C6:C8: 1.385
C8:C2: 1.385

angle: value (degrees)
O1-C2-C3: 122.5
O1-C2-C8: 118.0
C3-C2-C8: 119.5
C2-C3-N4: 122.6
C3-N4-C5: 118.2
N4-C5-C6: 122.6
C5-C6-O7: 122.6
C5-C6-C8: 119.5
O7-C6-C8: 117.9
C6-C8-C2: 117.5

### FC(F)n1cncc1OC(F)(F)F

bond: length (Å)
F1-C2: 1.347
C2-F3: 1.347
C2-N4: 1.419
N4:C5: 1.371
C5:N6: 1.305
N6:C7: 1.380
C7:C8: 1.357
C8-O9: 1.369
O9-C10: 1.364
C10-F11: 1.315
C10-F12: 1.323
C10-F13: 1.331
C8:N4: 1.381

angle: value (degrees)
F1-C2-F3: 106.7
F1-C2-N4: 109.8
F3-C2-N4: 110.1
C2-N4-C5: 127.5
C2-N4-C8: 126.9
C5-N4-C8: 105.6
N4-C5-N6: 112.0
C5-N6-C7: 106.1
N6-C7-C8: 109.3
C7-C8-O9: 132.7
C7-C8-N4: 107.0
O9-C8-N4: 120.2
C8-O9-C10: 115.2
O9-C10-F11: 107.2

### CCC(=N)C(C)(C)C

bond: length (Å)
C1-C2: 1.519
C2-C3: 1.512
C3=N4: 1.275
C3-C5: 1.531
C5-C6: 1.526
C5-C7: 1.532
C5-C8: 1.534

angle: value (degrees)
C1-C2-C3: 113.9
C2-C3-N4: 117.9
C2-C3-C5: 117.0
N4-C3-C5: 125.1
C3-C5-C6: 111.5
C3-C5-C7: 110.2
C3-C5-C8: 108.6
C6-C5-C7: 108.8
C6-C5-C8: 108.5
C7-C5-C8: 109.2